Conformers of ON[C@]1([C@H](O)c2ccns2)CN[C@@H](/N=C\c2nnc[nH]2)[C@H](Br)C1, calculated (isolated molecules, atoms numbered as in the SMILES, hydrogens last, from a machine-learned potential, ±0.4 kJ/mol)

{"conformer": "1", "shape": "H24-O1-N2-C3 128°; O1-N2-C3-C4 -73°; N2-C3-C4-O5 -49°; C3-C4-O5-H27 32°; C3-C4-C6-C7 -80°; N2 on C3 axial; C4 on C3 equatorial; N14 on C13 axial; Br22 on C21 axial; hydrogen bond N20-H···N12 1.93 Å", "delta_e_kj_per_mol": 0.00}
{"conformer": "2", "shape": "H24-O1-N2-C3 -108°; O1-N2-C3-C4 -56°; N2-C3-C4-O5 70°; C3-C4-O5-H27 -44°; C3-C4-C6-C7 81°; hydrogen bond O5-H···O1 1.93 Å; hydrogen bond N20-H···N12 1.96 Å", "delta_e_kj_per_mol": 13.85}
{"conformer": "3", "shape": "H24-O1-N2-C3 119°; O1-N2-C3-C4 -85°; N2-C3-C4-O5 -172°; C3-C4-O5-H27 -174°; C3-C4-C6-C7 78°; hydrogen bond N12-H···O5 2.20 Å; hydrogen bond N20-H···N12 1.93 Å", "delta_e_kj_per_mol": 13.92}
{"conformer": "4", "shape": "H24-O1-N2-C3 -123°; O1-N2-C3-C4 -173°; N2-C3-C4-O5 56°; C3-C4-O5-H27 -176°; C3-C4-C6-C7 79°; N2 on C3 equatorial; C4 on C3 axial; N14 on C13 equatorial; Br22 on C21 equatorial", "delta_e_kj_per_mol": 18.36}
{"conformer": "5", "shape": "H24-O1-N2-C3 120°; O1-N2-C3-C4 64°; N2-C3-C4-O5 -60°; C3-C4-O5-H27 33°; C3-C4-C6-C7 -81°; hydrogen bond O5-H···O1 1.81 Å; hydrogen bond N20-H···N12 1.95 Å", "delta_e_kj_per_mol": 19.88}